**Computed hydrolysis of the C(=O)-O bond with O by substituent (isolated molecules, 298.15 K, machine-learned potential, ±0.6 kcal/mol)**

substituent: molecule | product | reaction enthalpy (kcal/mol)
- methylsulfonyl: CC(O)C(=O)OCS(C)(=O)=O | CC(O)C(=O)O + CS(=O)(=O)CO | -0.8
- nitro: CC(O)C(=O)OC[N+](=O)[O-] | CC(O)C(=O)O + O=[N+]([O-])CO | -0.4
- carboxy: CC(O)C(=O)OCC(=O)O | CC(O)C(=O)O + O=C(O)CO | 1.5
- cyano: CC(O)C(=O)OCC#N | CC(O)C(=O)O + N#CCO | 1.8
- aminomethyl: CC(O)C(=O)OCCN | CC(O)C(=O)O + NCCO | 3.0
- hydroxymethyl: CC(O)C(=O)OCCO | CC(O)C(=O)O + OCCO | 3.8
- vinyl: C=CCOC(=O)C(C)O | C=CCO + CC(O)C(=O)O | 4.2
- H: COC(=O)C(C)O | CC(O)C(=O)O + CO | 5.2